Conformers of CC/C(CBr)=N\O (calculated, isolated molecules, atoms numbered as in the SMILES, hydrogens last, ±0.4 kJ/mol):

conformer	shape	relative energy (kJ/mol)
1	C1-C2-C3-C4 94°; C2-C3-C4-Br5 69°; C3-N6-O7-H15 -178°	0.00
2	C1-C2-C3-C4 -107°; C2-C3-C4-Br5 64°; C3-N6-O7-H15 179°	0.46
3	C1-C2-C3-C4 97°; C2-C3-C4-Br5 -174°; C3-N6-O7-H15 -179°	14.15

15
CC/C(CBr)=N\O conformer 1, 0.00 kJ/mol
C 1.63 -0.77 0.17
C 0.79 0.37 -0.41
C -0.65 0.21 -0.05
C -1.21 0.89 1.15
Br -1.27 2.82 0.87
N -1.50 -0.53 -0.66
O -0.90 -1.18 -1.76
H 2.68 -0.64 -0.08
H 1.55 -0.81 1.26
H 1.30 -1.73 -0.23
H 0.88 0.39 -1.49
H 1.14 1.33 -0.02
H -0.57 0.76 2.03
H -2.22 0.57 1.36
H -1.64 -1.66 -2.13

15
CC/C(CBr)=N\O conformer 2, 0.46 kJ/mol
C -0.59 -1.19 1.20
C -0.04 0.22 0.95
C 0.19 0.50 -0.51
C 1.56 0.56 -1.07
Br 2.46 -1.17 -0.93
N -0.74 0.73 -1.36
O -2.01 0.70 -0.77
H -0.76 -1.33 2.27
H -1.53 -1.33 0.68
H 0.12 -1.95 0.87
H 0.91 0.34 1.47
H -0.74 0.96 1.33
H 2.19 1.25 -0.51
H 1.54 0.82 -2.12
H -2.58 0.90 -1.51

15
CC/C(CBr)=N\O conformer 3, 14.15 kJ/mol
C 0.48 -1.54 -0.81
C 0.75 -0.04 -0.67
C -0.21 0.59 0.29
C 0.28 0.77 1.69
Br -1.01 1.41 2.96
N -1.40 0.96 0.01
O -1.69 0.71 -1.35
H -0.52 -1.71 -1.19
H 1.19 -1.99 -1.50
H 0.57 -2.05 0.15
H 0.65 0.44 -1.64
H 1.76 0.12 -0.32
H 1.11 1.48 1.71
H 0.65 -0.19 2.07
H -2.59 1.04 -1.42